Bonds broken and formed, computed (isolated molecules, 298.15 K, bond dissociation enthalpies in kJ/mol, ±2 kJ/mol)

CNC1CC1C#N + Cl (hydrogen chloride) → CNC1(Cl)CC1C#N + [H][H] (hydrogen)
Broken: C-H in CNC1CC1C#N 412.9, Cl-H in Cl (hydrogen chloride) 431.1
Formed: C-Cl in CNC1(Cl)CC1C#N 354.5, H-H in [H][H] (hydrogen) 435.4
ΔH = 844.0 - 789.9 = 54.1 kJ/mol

COc1ccc(C=NC(=O)CC(F)F)cc1 + CCl (chloromethane) → COc1ccc(C=NC(C)=O)cc1 + FC(F)CCl
Broken: C-C in COc1ccc(C=NC(=O)CC(F)F)cc1 286.8, C-Cl in CCl (chloromethane) 349.7
Formed: C-C in COc1ccc(C=NC(C)=O)cc1 283.6, C-Cl in FC(F)CCl 350.5
ΔH = 636.5 - 634.1 = 2.4 kJ/mol

C#Cc1cc(CN)cc(S(C)(=O)=O)n1 + ClCl (chlorine) → C#CCl (chloroacetylene) + CS(=O)(=O)c1cc(CN)cc(Cl)n1
Broken: C-C in C#Cc1cc(CN)cc(S(C)(=O)=O)n1 561.0, Cl-Cl in ClCl (chlorine) 242.0
Formed: C-Cl in C#CCl (chloroacetylene) 458.6, C-Cl in CS(=O)(=O)c1cc(CN)cc(Cl)n1 390.9
ΔH = 803.0 - 849.5 = -46.5 kJ/mol

O=C(OCC1CC1)c1cccc(C2CC2)c1 + [H][H] (hydrogen) → CC1CC1 (methylcyclopropane) + O=C(O)c1cccc(C2CC2)c1
Broken: C-O in O=C(OCC1CC1)c1cccc(C2CC2)c1 358.4, H-H in [H][H] (hydrogen) 435.4
Formed: C-H in CC1CC1 (methylcyclopropane) 412.2, O-H in O=C(O)c1cccc(C2CC2)c1 457.3
ΔH = 793.8 - 869.5 = -75.7 kJ/mol

OCCn1ccc(Br)c1 + Cl (hydrogen chloride) → OCC(Cl)n1ccc(Br)c1 + [H][H] (hydrogen)
Broken: C-H in OCCn1ccc(Br)c1 397.6, Cl-H in Cl (hydrogen chloride) 431.1
Formed: C-Cl in OCC(Cl)n1ccc(Br)c1 330.7, H-H in [H][H] (hydrogen) 435.4
ΔH = 828.7 - 766.1 = 62.6 kJ/mol

CC#Cc1ccc(Cl)[nH]1 + OO (hydrogen peroxide) → Oc1ccc(Cl)[nH]1 + CC#CO
Broken: C-C in CC#Cc1ccc(Cl)[nH]1 618.6, O-O in OO (hydrogen peroxide) 209.5
Formed: C-O in Oc1ccc(Cl)[nH]1 482.9, C-O in CC#CO 504.0
ΔH = 828.1 - 986.9 = -158.8 kJ/mol

CC(C)(C)C1CCCC(C(=O)O)N1 + C (methane) → CC1CCCC(C(=O)O)N1 + CC(C)C (isobutane)
Broken: C-C in CC(C)(C)C1CCCC(C(=O)O)N1 330.2, C-H in C (methane) 438.0
Formed: C-C in CC1CCCC(C(=O)O)N1 351.6, C-H in CC(C)C (isobutane) 404.9
ΔH = 768.2 - 756.5 = 11.7 kJ/mol